Conformers, computed (isolated molecules, atoms numbered as in the SMILES, hydrogens last, from a machine-learned potential, ±0.4 kJ/mol)

**O=C[C@H]1C[C@@H]1/C=C\B(O)O**

conformer: shape | ΔE (kJ/mol)
- 1: O1-C2-C3-C4 149°; C4-C5-C6-C7 149°; C6-C7-B8-O9 179°; C7-B8-O9-H18 0°; C7-B8-O10-H19 180° | 0.0
- 2: O1-C2-C3-C4 -24°; C4-C5-C6-C7 151°; C6-C7-B8-O9 3°; C7-B8-O9-H18 180°; C7-B8-O10-H19 0° | 0.8
- 3: O1-C2-C3-C4 152°; C4-C5-C6-C7 159°; C6-C7-B8-O9 -144°; C7-B8-O9-H18 -178°; C7-B8-O10-H19 6° | 7.1

**O=C(Oc1ccc2cccnc2c1)c1coc2c1CNCN2**

- 1: O1-C2-O3-C4 0°; C2-O3-C4-C5 -60°; O1-C2-C14-C15 -179° | 0.0
- 2: O1-C2-O3-C4 1°; C2-O3-C4-C5 60°; O1-C2-C14-C15 -180° | 0.0
- 3: O1-C2-O3-C4 -1°; C2-O3-C4-C5 -61°; O1-C2-C14-C15 -3° | 1.5
- 4: O1-C2-O3-C4 1°; C2-O3-C4-C5 57°; O1-C2-C14-C15 -2° | 1.6
- 5: O1-C2-O3-C4 3°; C2-O3-C4-C5 -115°; O1-C2-C14-C15 180° | 2.5

**Nc1nccc(OC(F)(F)F)n1**

- 1: H13-N1-C2-N3 167°; C5-C6-O7-C8 178°; C6-O7-C8-F9 -61° | 0.0
- 2: H13-N1-C2-N3 14°; C5-C6-O7-C8 0°; C6-O7-C8-F9 179° | 6.0
- 3: H13-N1-C2-N3 -168°; C5-C6-O7-C8 -91°; C6-O7-C8-F9 64° | 12.8